# Calculated conformers (gas phase, atoms numbered as in the SMILES, hydrogens last, ±0.4 kJ/mol)

## N#C[C@@H]1CCC(=O)[C@H](N)C1

conformer: shape; relative energy (kJ/mol)
- 1: C6-C8-N9-H17 -60°; 0.00
- 2: C6-C8-N9-H17 56°; 8.90
- 3: C6-C8-N9-H17 -167°; 12.34
- 4: C6-C8-N9-H17 30°; 14.83
- 5: C6-C8-N9-H17 -68°; 15.28

## N#C[C@@H]1CCC(=O)[C@H](O)C1

conformer: shape | relative energy (kJ/mol)
- 1: C6-C8-O9-H17 4°; hydrogen bond O9-H···O7 2.03 Å | 0.00
- 2: C6-C8-O9-H17 11°; hydrogen bond O9-H···O7 2.05 Å | 15.94
- 3: C6-C8-O9-H17 67° | 22.10
- 4: C6-C8-O9-H17 -85° | 22.46

19
N#C[C@@H]1CCC(=O)[C@H](O)C1 conformer 1, 0.00 kJ/mol
N -2.6363 0.6304 2.6496
C -1.7113 0.5836 1.9576
C -0.5586 0.5182 1.0570
C -0.8963 1.1714 -0.2886
C 0.3090 1.1201 -1.2316
C 0.8266 -0.2884 -1.3485
O 0.9806 -0.8692 -2.4005
C 1.1222 -0.9937 -0.0386
O 1.5139 -2.3156 -0.2588
C -0.1123 -0.9341 0.8595
H 0.2517 1.0797 1.5313
H -1.2101 2.2029 -0.1384
H -1.7377 0.6379 -0.7341
H 0.0599 1.4881 -2.2238
H 1.1124 1.7412 -0.8260
H 1.9347 -0.4358 0.4481
H 1.5504 -2.4239 -1.2193
H 0.1171 -1.4065 1.8128
H -0.9160 -1.5063 0.3923

19
N#C[C@@H]1CCC(=O)[C@H](O)C1 conformer 2, 15.94 kJ/mol
N 2.7387 -0.3531 2.1789
C 2.0649 0.1150 1.3636
C 1.1751 0.6862 0.3491
C -0.1609 1.1113 1.0008
C -1.1424 -0.0502 1.0756
C -1.4122 -0.6293 -0.2919
O -2.3064 -1.4102 -0.5290
C -0.4327 -0.2317 -1.3804
O -0.5763 -1.0514 -2.5014
C 0.9757 -0.3287 -0.8035
H 1.6661 1.5803 -0.0349
H 0.0283 1.5180 1.9919
H -0.5935 1.9157 0.4058
H -0.7338 -0.8598 1.6876
H -2.0894 0.2382 1.5289
H -0.6425 0.8138 -1.6474
H -1.3872 -1.5578 -2.3560
H 1.7022 -0.1593 -1.5944
H 1.1261 -1.3469 -0.4433

19
N#C[C@@H]1CCC(=O)[C@H](O)C1 conformer 3, 22.10 kJ/mol
N 2.8906 -1.0569 0.5203
C 2.0957 -0.2595 0.2579
C 1.1158 0.8020 -0.0076
C 0.1934 0.9869 1.2042
C -0.7427 -0.2117 1.3788
C -1.5469 -0.4083 0.1194
O -2.7571 -0.4445 0.0949
C -0.7239 -0.5555 -1.1577
O -0.0050 -1.7795 -1.1105
C 0.2962 0.5651 -1.2843
H 1.6977 1.7142 -0.1489
H 0.7856 1.1351 2.1056
H -0.3946 1.8931 1.0442
H -0.1448 -1.1093 1.5529
H -1.4245 -0.0727 2.2137
H -1.4118 -0.5326 -2.0051
H -0.6332 -2.5047 -1.1463
H 0.9490 0.3480 -2.1288
H -0.2393 1.4909 -1.5027

19
N#C[C@@H]1CCC(=O)[C@H](O)C1 conformer 4, 22.46 kJ/mol
N 1.2627 0.8003 -2.5844
C 0.6527 0.0679 -1.9279
C -0.1069 -0.8121 -1.0314
C -1.4096 -0.1223 -0.6023
C -1.1319 1.0892 0.2944
C -0.3357 0.6305 1.4922
O -0.7339 0.7297 2.6296
C 0.9884 -0.0548 1.1608
O 1.9274 0.8958 0.6887
C 0.7379 -1.2102 0.1919
H -0.3427 -1.7117 -1.6008
H -1.9817 0.1772 -1.4789
H -2.0064 -0.8530 -0.0533
H -0.5568 1.8340 -0.2610
H -2.0550 1.5492 0.6365
H 1.3943 -0.4401 2.0937
H 1.8164 1.0496 -0.2537
H 0.1875 -1.9873 0.7257
H 1.6933 -1.6320 -0.1197

## NC(=O)[C@@H]1C[C@@H](Br)CCC1=O

- 1: H12-N1-C2-O3 6°; N1-C2-C4-C5 144°; hydrogen bond N1-H···O11 1.92 Å | 0.00
- 2: H12-N1-C2-O3 3°; N1-C2-C4-C5 -176° | 1.64
- 3: H12-N1-C2-O3 168°; N1-C2-C4-C5 -178°; hydrogen bond N1-H···O11 2.21 Å | 7.37